Tautomeric equilibria (calculated, gas phase, 298.15 K, ±0.016 to 0.03 eV):

tautomer A: tautomer B | ΔH (A to B) (eV) | ΔG (A to B) (eV)
COCOC(O)=C(O)C(F)(F)F: COCOC(=O)C(O)C(F)(F)F | -1.178 | -1.172
COCOC(O)C(=O)C(F)(F)F: COCOC(=O)C(O)C(F)(F)F | -0.832 | -0.818
O=C1C=CC=C(C(=O)OCO)C1: O=C(OCO)c1cccc(O)c1 | -0.795 | -0.759
COC(=O)C1C=CC(=O)C=N1: COC(=O)c1ccc(O)cn1 | -0.987 | -0.969
COC(O)=C1C=CC(=O)C=N1: COC(=O)c1ccc(O)cn1 | -0.945 | -0.954
COC(=O)C1=NCC(=O)C=C1: COC(=O)c1ccc(O)cn1 | -0.849 | -0.819
COC1C(O)=NC1C=O: COC1C(=O)NC1C=O | -0.660 | -0.661
COC1=C(O)NC1=CO: COC1C(=O)NC1C=O | -1.711 | -1.691
COC1C(=CO)N=C1O: COC1C(=O)NC1C=O | -0.972 | -0.984
COC1=C(O)NC1C=O: COC1C(=O)NC1C=O | -1.303 | -1.286
C=C(O)OCOC(=O)c1cccc(S(C)(=O)=O)c1: CC(=O)OCOC(=O)c1cccc(S(C)(=O)=O)c1 | -1.090 | -1.141
C=CC1=NC(N)=CC(=O)C1: C=Cc1cc(O)cc(N)n1 | -0.601 | -0.565
C=Cc1cc(=O)cc(N)[nH]1: C=Cc1cc(O)cc(N)n1 | -0.337 | -0.324
C=Cc1cc(O)cc(=N)[nH]1: C=Cc1cc(O)cc(N)n1 | -0.578 | -0.569
C=CC1=NC(=N)CC(=O)C1: C=Cc1cc(O)cc(N)n1 | -0.904 | -0.877
C=C(O)c1ccc(Br)cc1: CC(=O)c1ccc(Br)cc1 | -0.525 | -0.540
CC(=O)N=c1ccc2ccc(C(C)(C)C)cc2[nH]1: CC(=O)Nc1ccc2ccc(C(C)(C)C)cc2n1 | -0.491 | -0.495
C=C(O)Nc1ccc2ccc(C(C)(C)C)cc2n1: CC(=O)Nc1ccc2ccc(C(C)(C)C)cc2n1 | -0.859 | -0.895
C=C(O)N=c1ccc2ccc(C(C)(C)C)cc2[nH]1: CC(=O)Nc1ccc2ccc(C(C)(C)C)cc2n1 | -1.219 | -1.257
CC(O)=Nc1ccc2ccc(C(C)(C)C)cc2n1: CC(=O)Nc1ccc2ccc(C(C)(C)C)cc2n1 | -0.219 | -0.254
C=C(O)c1cccnc1: CC(=O)c1cccnc1 (3-acetylpyridine) | -0.520 | -0.536
C=C(O)Oc1ccc([N+](=O)[O-])nc1: CC(=O)Oc1ccc([N+](=O)[O-])nc1 | -1.097 | -1.111
OC(O)=CCC(O)Br: O=C(O)CCC(O)Br | -1.115 | -1.118
OC1=NCC1c1ccc(C(F)(F)F)cc1: O=C1NCC1c1ccc(C(F)(F)F)cc1 | -0.673 | -0.685
OC1=C(c2ccc(C(F)(F)F)cc2)CN1: O=C1NCC1c1ccc(C(F)(F)F)cc1 | -1.089 | -1.087